# Calculated enthalpies of isomers (isolated molecules, 298.15 K)

## C6H12O4 (±1.9 kJ/mol)

{"isomer": "CC(C)COC(=O)C(O)O", "relative_enthalpy_kj_per_mol": 0.0}
{"isomer": "COCC[C@H](CO)C(=O)O", "relative_enthalpy_kj_per_mol": 37.8}

## C11H17N5O3S2 (±1.3 kJ/mol)

{"isomer": "NS(=O)(=O)[C@H]1CCC[C@H](SCc2ncncn2)[C@@H]1/C=N/O", "relative_enthalpy_kj_per_mol": 0.0}
{"isomer": "NS(=O)(=O)[C@H]1CCC[C@@H](SCc2ncncn2)[C@H]1/C=N/O", "relative_enthalpy_kj_per_mol": 8.3}
{"isomer": "NS(=O)(=O)[C@H]1CCC[C@@H](SCc2ncncn2)[C@H]1/C=N\\O", "relative_enthalpy_kj_per_mol": 9.5}
{"isomer": "NS(=O)(=O)[C@H]1CCC[C@H](SCc2ncncn2)[C@H]1/C=N/O", "relative_enthalpy_kj_per_mol": 11.0}

## C13H23BN4O5S (±1.4 kJ/mol)

{"isomer": "Cc1ncnc(NS(=O)(=O)[C@H]2CC[C@H]([C@@H](OC(C)C)B(O)O)C2)n1", "relative_enthalpy_kj_per_mol": 0.0}
{"isomer": "Cc1ncnc(NS(=O)(=O)[C@H]2CC[C@@H]([C@H](OC(C)C)B(O)O)C2)n1", "relative_enthalpy_kj_per_mol": 3.4}
{"isomer": "Cc1ncnc(NS(=O)(=O)[C@H]2CC[C@@H]([C@@H](OC(C)C)B(O)O)C2)n1", "relative_enthalpy_kj_per_mol": 3.8}
{"isomer": "Cc1ncnc(NS(=O)(=O)[C@H]2CC[C@H]([C@H](OC(C)C)B(O)O)C2)n1", "relative_enthalpy_kj_per_mol": 14.6}

## C14H17N3O4S2 (±1.4 kJ/mol)

{"isomer": "CC(C)[C@H]1Oc2ccc(O)c(S(=O)(=O)Nc3cnsc3)c2[C@@H]1N", "relative_enthalpy_kj_per_mol": 0.0}
{"isomer": "CC(C)[C@H]1Oc2ccc(O)c(S(=O)(=O)Nc3cnsc3)c2[C@H]1N", "relative_enthalpy_kj_per_mol": 2.3}

## C9H9FO (±2 kJ/mol)

{"isomer": "O/C=C\\Cc1ccc(F)cc1", "relative_enthalpy_kj_per_mol": 0.0}
{"isomer": "C=C[C@H](O)c1ccc(F)cc1", "relative_enthalpy_kj_per_mol": 12.4}

## C7H11NO2 (±0.8 kJ/mol)

{"isomer": "C=C[C@H]1C[C@@H](C(N)=O)CO1", "relative_enthalpy_kj_per_mol": 0.0}
{"isomer": "C=C[C@H]1C[C@H](C(N)=O)CO1", "relative_enthalpy_kj_per_mol": 1.1}